# Geometry, computed (isolated molecules, Å, at the energy minimum)

## O=C(O)CC(=O)C[C@H](O)C1CC1, C8H12O4

Rotational constants (GHz): 1.685, 0.468, 0.393

24
C8H12O4
C 0.951 0.350 0.820
H 3.054 0.171 -1.936
O -1.956 -1.894 -1.040
H 4.351 0.654 0.169
H 2.180 -1.177 -1.080
C 2.141 0.755 0.007
H -3.709 0.017 0.693
C -2.863 0.078 0.012
O 0.983 1.071 2.040
O -1.562 -0.144 1.978
H 2.176 1.806 -0.246
O -4.050 -1.256 -1.523
H -0.323 0.132 -0.914
H -2.990 0.963 -0.614
C 3.449 0.070 0.253
H -0.451 1.693 -0.108
C -1.572 0.153 0.802
H 0.231 0.756 2.554
C -2.871 -1.130 -0.889
H 1.016 -0.727 1.019
H 3.467 -0.692 1.018
H -3.982 -2.046 -2.074
C 2.675 -0.219 -1.005
C -0.344 0.616 0.064

## CS(=O)(=O)C(=O)/C=C\[C@H](O)c1cccs1, C9H10O4S2

Rotational constants (GHz): 1.025, 0.239, 0.220

25
C9H10O4S2
C -0.367 2.901 2.059
H -0.909 2.861 4.190
H -0.779 3.853 1.764
C 0.766 0.891 1.809
H -1.648 -1.048 -4.705
C -0.227 -0.952 -1.242
C -1.095 -0.593 -3.886
H -0.830 -2.617 0.009
C -0.454 2.405 3.328
O -0.460 -2.949 -2.955
C 1.496 -0.276 1.206
C 0.568 -1.444 1.051
H 0.531 -2.094 1.918
H 1.878 0.035 0.234
C 0.334 2.028 1.183
O 0.282 0.121 -1.464
O 2.541 -0.744 2.049
C -0.197 -1.740 -0.009
H -1.564 0.333 -3.569
S -1.182 -1.769 -2.578
H 0.508 2.215 0.135
O -2.538 -1.870 -2.121
H -0.056 -0.438 -4.159
S 0.315 0.882 3.473
H 3.091 0.008 2.281

## O=C[C@H]1C[C@H]2NCC[C@H]2C[C@H]2CC[C@@H]21, C12H19NO

Rotational constants (GHz): 1.105, 0.510, 0.374

33
C12H19NO
H -0.603 -0.961 1.724
H 0.621 -2.253 0.402
H 1.826 -0.076 0.770
H -2.807 -3.418 -0.529
H -1.856 2.984 1.741
H -1.341 -2.011 -1.896
C 2.800 1.189 -0.662
C -0.866 -2.561 -1.081
H -0.011 1.343 1.898
C -0.352 1.601 0.885
H 2.770 1.389 -1.734
H -2.323 0.715 0.994
N -2.231 -1.724 0.574
H -1.627 0.692 -0.609
C 1.602 0.314 -0.230
H 2.229 3.362 -0.253
C 2.143 2.349 0.130
O -0.780 3.901 0.316
C 0.804 1.615 -0.076
H -2.703 -1.840 1.458
C -1.007 -0.911 0.704
C 0.973 -0.772 -1.071
H 0.425 1.894 -1.064
C -1.042 2.935 0.992
H -1.486 -3.737 0.609
C -1.389 0.551 0.448
H 2.451 2.325 1.176
C 0.007 -1.623 -0.249
H 1.734 -1.437 -1.490
H -0.301 -3.390 -1.503
C -1.914 -2.992 -0.074
H 0.455 -0.317 -1.920
H 3.799 0.864 -0.381